Reaction thermochemistry (calculated, gas phase, 298.15 K, ±3 kJ/mol):

reaction: type | ΔH (kJ/mol)
CC(=O)c1ccnc(N)n1 + ClCl (chlorine) -> CC(=O)c1nc(N)ncc1Cl + Cl (hydrogen chloride): chlorination of the aromatic ring | -94
CC(=O)c1ccnc(N)n1 + ClCl (chlorine) -> CC(=O)c1cc(Cl)nc(N)n1 + Cl (hydrogen chloride): chlorination of the aromatic ring | -129
CC(=O)c1nccc(Br)n1 + ClCl (chlorine) -> O=C(CCl)c1nccc(Br)n1 + Cl (hydrogen chloride): chlorination of a saturated carbon | -100
CC(=O)c1nccc(Br)n1 + O (water) -> CC(O)(O)c1nccc(Br)n1: hydration of the carbonyl group | -36
CC(=O)c1nccc(C(C)(C)C)n1 + ClCl (chlorine) -> CC(=O)c1nccc(C(C)(C)CCl)n1 + Cl (hydrogen chloride): chlorination of a saturated carbon | -122
CC(=O)c1nccc(C(C)(C)C)n1 + O[N+](=O)[O-] (nitric acid) -> CC(=O)c1ncc([N+](=O)[O-])c(C(C)(C)C)n1 + O (water): nitration of the aromatic ring with nitric acid | -83
CC(=O)c1nccc(C(F)(F)F)n1 + C (methane) -> CC=O (acetaldehyde) + Cc1nccc(C(F)(F)F)n1: exchange of groups with methane | 12
CC(=O)c1nccc(C2CC2)n1 + CO (methanol) -> COC(C)(O)c1nccc(C2CC2)n1: addition of methanol to the carbonyl group | -41
CC(=O)c1nccc(C2CC2)n1 + [H][H] (hydrogen) -> CC(O)c1nccc(C2CC2)n1: hydrogenation of the C=O bond | -73
CC(=O)c1nccc(CO)n1 + C#N (hydrogen cyanide) -> CC(O)(C#N)c1nccc(CO)n1: addition of hydrogen cyanide to the carbonyl group | -56
CC(=O)c1nccc(Cc2ccccc2)n1 + ClCl (chlorine) -> CC(=O)c1nccc(Cc2ccc(Cl)cc2)n1 + Cl (hydrogen chloride): chlorination of the aromatic ring | -123
CC(=O)c1nccc(Cc2ccccc2)n1 + O (water) -> CC(O)(O)c1nccc(Cc2ccccc2)n1: hydration of the carbonyl group | -33
CC(=O)c1nccc(F)n1 + O (water) -> CC(O)(O)c1nccc(F)n1: hydration of the carbonyl group | -36
CC(=O)c1nccc(F)n1 + O[N+](=O)[O-] (nitric acid) -> CC(=O)c1nc(F)cc([N+](=O)[O-])n1 + O (water): nitration of the aromatic ring with nitric acid | -103
CC(=O)c1nccc(S(C)(=O)=O)n1 + CN (methylamine) -> CN=C(C)c1nccc(S(C)(=O)=O)n1 + O (water): imine formation with methylamine | -9
CC(=O)c1nccc(S(C)(=O)=O)n1 + NO (hydroxylamine) -> CC(=NO)c1nccc(S(C)(=O)=O)n1 + O (water): oxime formation | -53
CC(C)(C)c1ccnc(-c2ccccc2)n1 + C (methane) -> CC (ethane) + CC(C)c1ccnc(-c2ccccc2)n1: exchange of groups with methane | 19
CC(C)(C)c1ccnc(Br)n1 + ClCl (chlorine) -> CC(C)(C)c1cc(Cl)nc(Br)n1 + Cl (hydrogen chloride): chlorination of the aromatic ring | -123
CC(C)(C)c1ccnc(Br)n1 + Cl (hydrogen chloride) -> CC(C)(C)c1ccnc(Cl)n1 + Br (hydrogen bromide): exchange of bromine for chlorine | 5